Geometry and vibrations of CC(C)c1cccc([C@H](O)[C@H]2C[C@H]([N+](=O)[O-])CCO2)n1, C14H20N2O4 (calculated, isolated molecules, Å, at the energy minimum):

40
C14H20N2O4
C 2.42 -2.94 -1.09
N -1.22 0.71 0.52
H -1.56 2.17 4.19
H 1.76 -1.68 0.54
H 1.20 0.28 -0.84
C 0.14 -1.32 -1.84
H 2.93 -3.62 -0.41
C 0.30 2.64 2.23
O 4.27 -0.68 -1.12
H 0.58 3.08 3.19
H -1.82 -1.89 -1.24
H -3.11 2.68 -2.19
H -1.63 3.56 2.14
C -2.57 2.13 -1.43
O 0.36 -2.63 -2.34
C -1.50 0.15 -0.65
C -1.22 2.55 2.09
H -0.21 -0.76 -2.71
H -0.68 -1.06 1.04
N 3.57 -0.96 -0.16
C 2.22 -1.58 -0.43
H -2.90 1.67 3.15
C -1.59 1.98 0.75
H -2.56 3.74 0.00
C -2.27 2.72 -0.21
C -2.18 0.82 -1.67
C 1.05 -3.50 -1.45
H 1.16 -4.43 -2.00
H -2.41 0.32 -2.60
O -0.64 -1.81 0.43
H -1.42 0.71 3.20
H 3.02 -2.82 -1.99
C -1.81 1.73 3.23
H 0.73 3.26 1.44
H 0.46 -3.67 -0.55
H 2.05 -0.44 -2.21
O 3.88 -0.79 1.01
C -1.01 -1.28 -0.82
H 0.75 1.65 2.16
C 1.43 -0.66 -1.35

Frequencies (harmonic, cm-1): 11, 20, 26, 39, 79, 98, 125, 132, 140, 181, 225, 227, 240, 250, 263, 286, 309, 317, 324, 344, 389, 424, 464, 472, 482, 533, 552, 554, 595, 646, 671, 715, 739, 752, 770, 800, 812, 843, 871, 888, 900, 918, 934, 940, 958, 964, 978, 986, 1010, 1015, 1054, 1062, 1096, 1102, 1118, 1137, 1138, 1152, 1176, 1182, 1185, 1209, 1233, 1250, 1273, 1281, 1294, 1308, 1315, 1339, 1346, 1348, 1381, 1383, 1389, 1390, 1399, 1400, 1415, 1417, 1426, 1460, 1472, 1483, 1493, 1497, 1498, 1499, 1508, 1517, 1522, 1606, 1626, 1643, 3032, 3036, 3039, 3045, 3052, 3054, 3056, 3061, 3109, 3110, 3115, 3117, 3119, 3123, 3124, 3171, 3186, 3197, 3208, 3619
Zero-point energy: 211.3 kcal/mol
Entropy at 298.15 K (vibrations below 60 cm^-1 counted as 60): 585.6 J/(mol K)
Rotational constants (GHz): 0.489, 0.231, 0.187